Proton affinities (computed, isolated molecules, 298.15 K, machine-learned potential, ±0.02 eV):

CS(=O)(=O)C(=O)CC(=O)Cl

ion formed: atom, proton affinity (eV)
CS(=O)(=[OH+])C(=O)CC(=O)Cl: O, 8.267
CS(=O)(=O)C(=[OH+])CC(=O)Cl: O, 7.839

CS(=O)C(=O)CC(=O)CC(=O)O

CS(=[OH+])C(=O)CC(=O)CC(=O)O: O, 9.252
CS(=O)C(=O)CC(=O)CC(O)=[OH+]: O, 8.923

CS(=O)C(=O)CC(=O)O

CS(=[OH+])C(=O)CC(=O)O: O, 9.126

CS(=O)C(=O)CC(=O)S(C)(=O)=O

CS(=[OH+])C(=O)CC(=O)S(C)(=O)=O: O, 9.091
CS(=O)C(=O)CC(=O)S(C)(=O)=[OH+]: O, 8.643

CS(=O)C(=O)CC(=O)[Si](C)(C)C

CS(=[OH+])C(=O)CC(=O)[Si](C)(C)C: O, 9.377

CS(=O)C(=O)CC=O

CS(=[OH+])C(=O)CC=O: O, 9.040
CS(=O)C(=[OH+])CC=O: O, 8.156

CSC(=O)CC(N)=O

CSC(=O)CC(N)=[OH+]: O, 9.300

C[Si](C)(C)C(=O)CC(=O)Br

C[Si](C)(C)C(=[OH+])CC(=O)Br: O, 8.775

C[Si](C)(C)C(=O)CC(=O)O

C[Si](C)(C)C(=[OH+])CC(=O)O: O, 9.108

C[Si](C)(C)C(=O)CC(=O)S(C)(=O)=O

C[Si](C)(C)C(=[OH+])CC(=O)S(C)(=O)=O: O, 8.983

C[Si](C)(C)C(=O)CC(=O)c1ccc(N)cc1

C[Si](C)(C)C(=O)CC(=[OH+])c1ccc(N)cc1: O, 9.869
C[Si](C)(C)C(=O)CC(=O)c1ccc([NH3+])cc1: N, 8.940

Cc1ccc(C(=O)CC(=O)CC#N)cc1

Cc1ccc(C(=[OH+])CC(=O)CC#N)cc1: O, 9.113
Cc1ccc(C(=O)CC(=O)CC#[NH+])cc1: N, 8.400